**Bond dissociation enthalpies (calculated, gas phase, 298.15 K, some bonds left out, ±0.6 kcal/mol)**

CNC1C(B(O)O)CCC1(O)N(O)C=O:

bond	radicals formed	bond dissociation enthalpy (kcal/mol)
B-O	CNC1C([B]O)CCC1(O)N(O)C=O + [OH] (hydroxyl radical)	156.4
O-H	CNC1C(B([O])O)CCC1(O)N(O)C=O + [H] (hydrogen atom)	123.0
C-H	CNC1C(B(O)O)[CH]CC1(O)N(O)C=O + [H] (hydrogen atom)	103.1
C-B	CNC1[CH]CCC1(O)N(O)C=O + O[B]O	100.6
C-H	CNC1C(B(O)O)C[CH]C1(O)N(O)C=O + [H] (hydrogen atom)	100.3
C-O	CNC1[C](N(O)C=O)CCC1B(O)O + [OH] (hydroxyl radical)	99.7
C-H	CNC1C(B(O)O)CCC1(O)N(O)[C]=O + [H] (hydrogen atom)	98.6
C-H	CNC1[C](B(O)O)CCC1(O)N(O)C=O + [H] (hydrogen atom)	97.8
C-H	[CH2]NC1C(B(O)O)CCC1(O)N(O)C=O + [H] (hydrogen atom)	94.1
N-H	C[N]C1C(B(O)O)CCC1(O)N(O)C=O + [H] (hydrogen atom)	94.0
C-H	CN[C]1C(B(O)O)CCC1(O)N(O)C=O + [H] (hydrogen atom)	90.9
C-N	[CH3] (methyl radical) + [NH]C1C(B(O)O)CCC1(O)N(O)C=O	89.2
C-N	C[NH] + O=CN(O)C1(O)[CH]C(B(O)O)CC1	84.3
C-N	CNC1C(B(O)O)CCC1(O)[N]O + [CH]=O (formyl radical)	81.7
O-H	CNC1C(B(O)O)CCC1(O)N([O])C=O + [H] (hydrogen atom)	80.9
C-N	CNC1[C](O)CCC1B(O)O + O=C[N]O	78.0
N-O	CNC1C(B(O)O)CCC1(O)[N]C=O + [OH] (hydroxyl radical)	69.0

CNC1C(Br)CC1(O)Br:

bond	radicals formed	bond dissociation enthalpy (kcal/mol)
C-H	CNC1C(Br)[CH]C1(O)Br + [H] (hydrogen atom)	101.4
C-O	CNC1[C](Br)CC1Br + [OH] (hydroxyl radical)	101.1
C-H	CNC1[C](Br)CC1(O)Br + [H] (hydrogen atom)	99.0
N-H	C[N]C1C(Br)CC1(O)Br + [H] (hydrogen atom)	95.0
C-H	[CH2]NC1C(Br)CC1(O)Br + [H] (hydrogen atom)	94.6
C-N	C[NH] + OC1(Br)[CH]C(Br)C1	87.5
C-H	CN[C]1C(Br)CC1(O)Br + [H] (hydrogen atom)	87.3
C-N	[CH3] (methyl radical) + [NH]C1C(Br)CC1(O)Br	83.1
C-Br	CNC1[CH]CC1(O)Br + [Br] (bromine atom)	72.9
C-Br	CNC1[C](O)CC1Br + [Br] (bromine atom)	71.7

CNC1C(CO)(OC)C1(Br)C(F)(F)B(O)O:

bond	radicals formed	bond dissociation enthalpy (kcal/mol)
B-O	CNC1C(CO)(OC)C1(Br)C(F)(F)[B]O + [OH] (hydroxyl radical)	153.3
O-H	CNC1C(CO)(OC)C1(Br)C(F)(F)B([O])O + [H] (hydrogen atom)	115.3
O-H	CNC1C(C[O])(OC)C1(Br)C(F)(F)B(O)O + [H] (hydrogen atom)	107.8
C-F	CNC1C(CO)(OC)C1(Br)[C](F)B(O)O + [F] (fluorine atom)	106.0
C-B	CNC1C(CO)(OC)C1(Br)[C](F)F + O[B]O	99.5
C-H	[CH2]OC1(CO)C(NC)C1(Br)C(F)(F)B(O)O + [H] (hydrogen atom)	98.0
C-H	CN[C]1C(CO)(OC)C1(Br)C(F)(F)B(O)O + [H] (hydrogen atom)	93.9
C-H	[CH2]NC1C(CO)(OC)C1(Br)C(F)(F)B(O)O + [H] (hydrogen atom)	93.9
N-H	C[N]C1C(CO)(OC)C1(Br)C(F)(F)B(O)O + [H] (hydrogen atom)	93.8
C-H	CNC1C([CH]O)(OC)C1(Br)C(F)(F)B(O)O + [H] (hydrogen atom)	92.5
C-O	[CH2]C1(OC)C(NC)C1(Br)C(F)(F)B(O)O + [OH] (hydroxyl radical)	92.2
C-N	C[NH] + COC1(CO)[CH]C1(Br)C(F)(F)B(O)O	91.7
C-O	CNC1[C](CO)C1(Br)C(F)(F)B(O)O + C[O] (methoxy radical)	91.3
C-C	CNC1[C](Br)C1(CO)OC + OB(O)[C](F)F	88.7
C-C	CNC1[C](OC)C1(Br)C(F)(F)B(O)O + [CH2]O	88.3
C-N	[CH3] (methyl radical) + COC1(CO)C([NH])C1(Br)C(F)(F)B(O)O	79.1
C-Br	CNC1[C](C(F)(F)B(O)O)C1(CO)OC + [Br] (bromine atom)	75.7

CNC1C(O)C1C=O:

bond	radicals formed	bond dissociation enthalpy (kcal/mol)
C-H	CNC1[C](C=O)C1O + [H] (hydrogen atom)	105.2
C-H	CNC1[C](O)C1C=O + [H] (hydrogen atom)	103.9
C-O	CNC1[CH]C1C=O + [OH] (hydroxyl radical)	102.6
C-H	CN[C]1C(O)C1C=O + [H] (hydrogen atom)	99.3
C-C	CNC1[CH]C1O + [CH]=O (formyl radical)	96.0
C-H	[CH2]NC1C(O)C1C=O + [H] (hydrogen atom)	94.1
C-N	C[NH] + O=CC1[CH]C1O	92.4
N-H	C[N]C1C(O)C1C=O + [H] (hydrogen atom)	92.0
C-H	CNC1C(O)C1[C]=O + [H] (hydrogen atom)	91.0
C-N	[CH3] (methyl radical) + [NH]C1C(O)C1C=O	78.1

CNC1CC(C#CSC)c2[nH]ncc2C(OC(F)(F)F)C1:

bond	radicals formed	bond dissociation enthalpy (kcal/mol)
C-F	CNC1CC(C#CSC)c2[nH]ncc2C(O[C](F)F)C1 + [F] (fluorine atom)	128.1
C-H	CNC1CC(C#CSC)c2[nH]n[c]c2C(OC(F)(F)F)C1 + [H] (hydrogen atom)	118.1
N-H	CNC1CC(C#CSC)C2=C(C=N[N]2)C(OC(F)(F)F)C1 + [H] (hydrogen atom)	108.2
C-S	[C]#CC1CC(NC)CC(OC(F)(F)F)c2cn[nH]c21 + C[S]	107.7
C-O	CNC1CC([O])c2cn[nH]c2C(C#CSC)C1 + F[C](F)F	104.8
C-C	CNC1C[CH]c2[nH]ncc2C(OC(F)(F)F)C1 + [C]#CSC	102.5
C-H	CNC1[CH]C(C#CSC)c2[nH]ncc2C(OC(F)(F)F)C1 + [H] (hydrogen atom)	100.5
C-H	CNC1[CH]C(OC(F)(F)F)c2cn[nH]c2C(C#CSC)C1 + [H] (hydrogen atom)	100.1
C-H	[CH2]SC#CC1CC(NC)CC(OC(F)(F)F)c2cn[nH]c21 + [H] (hydrogen atom)	96.4
N-H	C[N]C1CC(C#CSC)c2[nH]ncc2C(OC(F)(F)F)C1 + [H] (hydrogen atom)	95.1
C-H	[CH2]NC1CC(C#CSC)c2[nH]ncc2C(OC(F)(F)F)C1 + [H] (hydrogen atom)	93.8
C-O	CNC1C[CH]c2cn[nH]c2C(C#CSC)C1 + [O]C(F)(F)F	90.0
C-H	CNC1C[C](OC(F)(F)F)c2cn[nH]c2C(C#CSC)C1 + [H] (hydrogen atom)	89.9
C-H	CN[C]1CC(C#CSC)c2[nH]ncc2C(OC(F)(F)F)C1 + [H] (hydrogen atom)	88.6
C-N	[CH3] (methyl radical) + CSC#CC1CC([NH])CC(OC(F)(F)F)c2cn[nH]c21	82.6
C-N	C[NH] + CSC#CC1C[CH]CC(OC(F)(F)F)c2cn[nH]c21	82.1
C-H	CNC1C[C](C#CSC)c2[nH]ncc2C(OC(F)(F)F)C1 + [H] (hydrogen atom)	77.9
C-S	CNC1CC(C#C[S])c2[nH]ncc2C(OC(F)(F)F)C1 + [CH3] (methyl radical)	63.9